## Enthalpies of isomers, calculated (isolated molecules, 298.15 K)

### C12H23N3O3S2 (±0.3 kcal/mol)

isomer: enthalpy above the lowest of these (kcal/mol)
CS[C@]1(NC(N)=O)C[C@H](NO)CCC[C@H]2CSCO[C@H]21: 0.0
CS[C@]1(NC(N)=O)C[C@@H](NO)CCC[C@H]2CSCO[C@H]21: 0.1
CS[C@]1(NC(N)=O)C[C@H](NO)CCC[C@H]2CSCO[C@@H]21: 2.0
CS[C@]1(NC(N)=O)C[C@H](NO)CCC[C@@H]2CSCO[C@@H]21: 3.8

### C16H22F3NO2 (±0.3 kcal/mol)

CCOC[C@H](c1cccc(NC(F)(F)F)c1)[C@H]1CCCOC1: 0.0
CCOC[C@H](c1cccc(NC(F)(F)F)c1)[C@@H]1CCCOC1: 0.6

### C10H18N2O2 (±0.6 kcal/mol)

CC(=O)N[C@H]1CCCC[C@@H]1NC(C)=O: 0.0
CC(=O)N[C@@H]1CC[C@@H](NC(C)=O)CC1: 3.2
CC(=O)N[C@H]1CCC[C@H](NC(C)=O)C1: 3.5
CC(=O)NCC(=O)NC1CCCCC1: 5.6
CC(C)(C)N1CC[C@H](C(N)=O)CC1=O: 10.2
CC(=O)N[C@H]1CC[C@@H]2OCNC[C@H]2C1: 24.0
O=C(NC1CCCC1)N[C@H]1CCCO1: 24.4
CC(=O)NN1CC[C@H](C(C)C)CC1=O: 30.4
COC(=O)[C@]12CCNCC[C@H]1CCN2: 41.5
CCO[C@H]1[C@@H]2CNC[C@H](NC(C)=O)[C@@H]21: 56.7
CO/C(CNC(C)=O)=N/CC1CCC1: 57.5
C=C[C@H]1COCN[C@@H](C(C)=O)[C@H]1CN: 66.1

### C10H11NO2 (±0.2 kcal/mol)

COC(=O)/C=C/c1ccc(N)cc1: 0.0
COC(=O)/C=C\c1ccc(N)cc1: 4.8

### C16H22N2O2S (±0.9 kcal/mol)

CC(=O)N[C@H]1CCc2ccnc(O[C@@H]3CCCSC3)c2C1: 0.0
NC(=O)c1nscc1C(=O)C1CC[C@H]2CCCC[C@@H]2CC1: 7.7
CC(=O)N[C@]1([C@H](O)c2ccccc2)CN[C@H]2C[C@@H](C)S[C@H]21: 10.3
CN(CCCc1cc(CCO)cc(N)c1O)c1cccs1: 34.3
O=C(O[C@H]1CCC[C@@H]2CCCC[C@H]2[C@H]1S)c1ccnnc1: 37.3

### C13H18N2O2 (±0.3 kcal/mol)

CN(C)[C@H]1[C@H](Cc2cccnc2)C[C@@H]1C(=O)O: 0.0
CN(C)[C@H]1[C@H](Cc2cccnc2)C[C@H]1C(=O)O: 0.4
CN(C)[C@H]1[C@@H](Cc2cccnc2)C[C@@H]1C(=O)O: 1.3
CN(C)[C@H]1[C@@H](Cc2cccnc2)C[C@H]1C(=O)O: 2.6